Bond dissociation enthalpies, computed (isolated molecules, 298.15 K, some bonds left out, ±0.5 kcal/mol)

ON=Cc1nn[nH]n1:

{"bond": "C-C", "radicals_formed": "[CH]=NO + [c]1nn[nH]n1", "bond_dissociation_enthalpy_kcal_per_mol": 118.8}
{"bond": "N-H", "radicals_formed": "ON=CC1=N[N]N=N1 + [H] (hydrogen atom)", "bond_dissociation_enthalpy_kcal_per_mol": 105.0}
{"bond": "O-H", "radicals_formed": "[O]N=Cc1nn[nH]n1 + [H] (hydrogen atom)", "bond_dissociation_enthalpy_kcal_per_mol": 83.2}
{"bond": "N-O", "radicals_formed": "[OH] (hydroxyl radical) + [N]=Cc1nn[nH]n1", "bond_dissociation_enthalpy_kcal_per_mol": 63.6}

CC(CN(C)C)N(C)C:

{"bond": "C-H", "radicals_formed": "[CH2]C(CN(C)C)N(C)C + [H] (hydrogen atom)", "bond_dissociation_enthalpy_kcal_per_mol": 101.5}
{"bond": "C-H", "radicals_formed": "[CH2]N(C)CC(C)N(C)C + [H] (hydrogen atom)", "bond_dissociation_enthalpy_kcal_per_mol": 92.3}
{"bond": "C-H", "radicals_formed": "[CH2]N(C)C(C)CN(C)C + [H] (hydrogen atom)", "bond_dissociation_enthalpy_kcal_per_mol": 91.7}
{"bond": "C-H", "radicals_formed": "CC([CH]N(C)C)N(C)C + [H] (hydrogen atom)", "bond_dissociation_enthalpy_kcal_per_mol": 91.3}
{"bond": "C-H", "radicals_formed": "C[C](CN(C)C)N(C)C + [H] (hydrogen atom)", "bond_dissociation_enthalpy_kcal_per_mol": 89.7}
{"bond": "C-C", "radicals_formed": "[CH3] (methyl radical) + CN(C)[CH]CN(C)C", "bond_dissociation_enthalpy_kcal_per_mol": 78.6}
{"bond": "C-N", "radicals_formed": "[CH2]C(C)N(C)C + C[N]C", "bond_dissociation_enthalpy_kcal_per_mol": 78.2}
{"bond": "C-N", "radicals_formed": "C[N]CC(C)N(C)C + [CH3] (methyl radical)", "bond_dissociation_enthalpy_kcal_per_mol": 77.1}
{"bond": "C-N", "radicals_formed": "C[CH]CN(C)C + C[N]C", "bond_dissociation_enthalpy_kcal_per_mol": 76.0}
{"bond": "C-C", "radicals_formed": "C[CH]N(C)C + [CH2]N(C)C", "bond_dissociation_enthalpy_kcal_per_mol": 71.2}